# Calculated conformers of NCOC(=O)C(O)O (gas phase, atoms numbered as in the SMILES, hydrogens last, machine-learned potential, ±0.1 kcal/mol)

| conformer | shape | ΔE (kcal/mol) |
| --- | --- | --- |
| 1 | H9-N1-C2-O3 -62°; N1-C2-O3-C4 -178°; C2-O3-C4-O5 -3°; O3-C4-C6-O7 161°; C4-C6-O7-H14 31°; hydrogen bond O7-H···O5 2.16 Å | 0.00 |
| 2 | H9-N1-C2-O3 -62°; N1-C2-O3-C4 -179°; C2-O3-C4-O5 -2°; O3-C4-C6-O7 -78°; C4-C6-O7-H14 -74°; hydrogen bond O8-H···O5 2.08 Å | 0.45 |
| 3 | H9-N1-C2-O3 102°; N1-C2-O3-C4 -69°; C2-O3-C4-O5 -4°; O3-C4-C6-O7 -80°; C4-C6-O7-H14 -65°; hydrogen bond O8-H···O5 2.10 Å | 2.15 |